Reaction enthalpies from bond strengths (computed, gas phase, 298.15 K, bond dissociation enthalpies in kJ/mol, ±2 kJ/mol):

C#CCC(=N)CC(=O)OC + hydrogen peroxide, OO → C#CCC(=N)CO + COC(=O)O: ΔH -268.9 kJ/mol
  broken: C-C in C#CCC(=N)CC(=O)OC 351.2, O-O in hydrogen peroxide, OO 209.5
  formed: C-O in C#CCC(=N)CO 361.3, C-O in COC(=O)O 468.3